**Deprotonation enthalpies, computed (gas phase, 298.15 K, machine-learned potential, ±0.5 kcal/mol)**

**CSc1cccc(C(=O)OCC(=O)O)c1**

ion formed: atom; deprotonation enthalpy (kcal/mol)
CSc1cccc(C(=O)OCC(=O)[O-])c1: O; 333.9
CSc1cccc(C(=O)O[CH-]C(=O)O)c1: C; 356.9

**CSC=CC(C=O)CF**

CSC=C[C-](C=O)CF: C; 336.1